Bonds broken and formed, calculated (gas phase, 298.15 K, bond dissociation enthalpies in kJ/mol, machine-learned potential, ±2 kJ/mol):

O=C(O)COC(=O)CC(=O)OO + N -> NC(=O)CC(=O)OCC(=O)O + OO; broken C-O in O=C(O)COC(=O)CC(=O)OO 341.7, N-H in N 448.6; formed C-N in NC(=O)CC(=O)OCC(=O)O 426.4, O-H in OO 363.8; ΔH 790.3 - 790.2 = 0.1 kJ/mol

O=C(O)COC(=O)CC1CC1 + S -> SC1CC1 + CC(=O)OCC(=O)O; broken C-C in O=C(O)COC(=O)CC1CC1 397.6, S-H in S 380.5; formed C-S in SC1CC1 349.3, C-H in CC(=O)OCC(=O)O 413.3; ΔH 778.1 - 762.6 = 15.5 kJ/mol

O=C(O)COC(=O)CCO + OO -> OCCO + O=C(O)COC(=O)O; broken C-C in O=C(O)COC(=O)CCO 409.0, O-O in OO 209.5; formed C-O in OCCO 400.5, C-O in O=C(O)COC(=O)O 472.8; ΔH 618.5 - 873.3 = -254.8 kJ/mol